Geometry and vibrations of CO[C@H](O)/C=C/C(F)F, C5H8F2O2 (calculated, isolated molecules, Å, at the energy minimum):

17
CO[C@H](O)/C=C/C(F)F C5H8F2O2
C 2.371 -1.360 0.487
O 1.295 -0.565 0.017
C 0.096 -0.851 0.663
O -0.381 -2.143 0.360
C -0.919 0.186 0.288
C -0.683 1.211 -0.525
C -1.752 2.182 -0.875
F -1.359 3.445 -0.557
F -1.973 2.174 -2.218
H 2.548 -1.175 1.550
H 2.173 -2.420 0.335
H 3.248 -1.065 -0.080
H 0.245 -0.867 1.747
H -0.598 -2.152 -0.577
H -1.903 0.035 0.717
H 0.292 1.379 -0.959
H -2.699 1.985 -0.375

Harmonic vibrations (cm^-1): 42, 82, 107, 117, 147, 195, 284, 315, 361, 389, 448, 528, 586, 615, 686, 851, 937, 1002, 1044, 1083, 1088, 1119, 1161, 1176, 1188, 1227, 1271, 1286, 1320, 1376, 1404, 1425, 1438, 1483, 1500, 1523, 1738, 3021, 3025, 3100, 3101, 3159, 3167, 3209, 3804
Zero-point energy: 3.604 eV
Entropy at 298.15 K (vibrations below 60 cm^-1 counted as 60): 413.3 J/(mol K)
Rotational constants (GHz): 3.393, 0.663, 0.619